Distorted molecules: calculated positions (Å) and forces (eV/Å, ±0.009); atoms in the order of the SMILES, hydrogens last

# CC/C=C\C(=O)OCOC(F)(F)F

Energy above the relaxed shape: 1.488 eV

atom x y z Fx Fy Fz
C1 -2.477 -0.116 -2.363 -0.757 4.481 -4.113
C2 -1.447 1.097 -2.334 0.094 -1.099 -0.703
C3 -0.048 0.486 -2.380 -1.195 1.565 2.252
C4 0.712 0.301 -1.279 2.317 -1.743 -3.545
C5 0.270 0.520 0.051 9.804 -2.476 -1.237
O6 -0.688 0.829 0.494 -10.400 3.074 3.588
O7 1.379 0.323 0.925 0.878 -0.035 -1.820
C8 1.155 0.493 2.246 -0.525 0.360 1.493
O9 0.637 -0.698 2.807 0.086 -2.565 0.625
C10 1.520 -1.717 3.153 0.587 2.558 1.290
F11 0.882 -2.720 3.671 -0.940 -0.666 -0.643
F12 2.358 -2.094 2.213 -0.453 -0.324 -0.853
F13 2.338 -1.296 4.155 -0.035 0.489 -0.046
H14 -2.408 -0.624 -1.516 0.359 -2.541 3.414
H15 -3.478 0.382 -2.420 0.584 -0.689 0.100
H16 -2.356 -0.687 -3.297 0.074 -0.046 0.668
H17 -1.572 1.719 -3.242 -0.072 -0.357 0.471
H18 -1.618 1.730 -1.449 0.181 -0.470 -0.420
H19 0.365 0.277 -3.323 0.410 -0.376 -1.079
H20 1.753 -0.159 -1.517 -1.907 0.942 1.135
H21 0.314 1.228 2.469 1.470 -0.655 -0.283
H22 2.129 0.662 2.738 -0.563 0.574 -0.295

# CC(=O)[C@H]1COCO1

Energy above the relaxed shape: 7.676 eV

atom x y z Fx Fy Fz
C1 -0.651 1.872 -0.931 13.153 -12.831 -2.207
C2 -0.387 1.276 0.394 -3.524 3.714 7.500
O3 -1.037 1.948 1.507 3.676 -4.012 -6.054
C4 0.448 -0.020 0.732 1.146 5.299 4.099
C5 -0.367 -1.321 0.975 3.476 8.473 17.321
O6 -0.689 -1.767 -0.035 1.004 -6.919 -17.911
C7 0.686 -1.614 -0.675 2.038 -0.896 -4.310
O8 1.251 -0.223 -0.323 -0.825 -4.929 -2.703
H9 -1.206 2.536 -0.918 -9.488 11.062 0.134
H10 0.460 2.160 -1.585 -3.268 -0.806 2.138
H11 -0.944 0.900 -1.424 -0.319 1.334 -0.496
H12 1.195 0.408 1.637 -2.349 -1.418 -1.705
H13 -1.229 -0.862 1.315 -1.980 0.509 2.872
H14 0.195 -1.900 1.794 -0.634 0.127 -1.104
H15 0.758 -1.701 -1.840 -0.947 0.232 2.137
H16 1.406 -2.412 -0.305 -1.158 1.059 0.290

# O=N[C@H](CCl)c1ccc(Cl)cc1

Energy above the relaxed shape: 7.013 eV

atom x y z Fx Fy Fz
O1 0.681 -3.048 -0.644 24.315 -24.409 13.058
N2 0.053 -2.435 -1.076 -22.331 22.440 -12.414
C3 -0.540 -1.542 0.193 -1.835 4.321 0.444
C4 -2.106 -1.621 0.195 5.023 11.860 -2.815
Cl5 -2.792 -2.977 0.279 -3.814 -8.104 0.938
C6 0.100 -0.095 0.191 -2.251 -0.281 -5.995
C7 0.933 0.427 1.159 -3.386 -8.989 3.818
C8 1.550 1.516 1.054 2.717 7.194 -1.943
C9 1.336 2.302 -0.092 0.909 2.309 1.276
Cl10 2.009 3.956 -0.236 0.107 -0.862 0.564
C11 0.468 2.032 -1.071 -1.168 -2.443 -4.473
C12 -0.055 0.685 -1.134 0.137 -0.575 4.176
H13 -0.237 -1.797 1.165 1.016 -2.104 1.068
H14 -2.260 -1.104 -0.868 -0.436 -0.830 1.969
H15 -2.365 -0.785 0.944 -0.343 -1.514 -0.891
H16 1.029 -0.263 2.151 -0.119 1.810 -2.268
H17 2.072 2.003 1.815 1.069 0.209 1.156
H18 0.433 2.691 -2.011 -0.194 -0.928 1.753
H19 -0.657 0.196 -1.932 0.583 0.896 0.578

# N#Cc1ccc(-c2ccc(F)s2)cc1

Energy above the relaxed shape: 6.997 eV

atom x y z Fx Fy Fz
N1 4.288 -2.789 1.950 -1.945 0.976 -0.239
C2 3.298 -2.193 1.714 1.335 -0.071 -0.050
C3 2.156 -1.345 1.201 4.182 -4.347 0.230
C4 1.540 -0.560 2.164 -6.311 1.831 -13.101
C5 0.395 0.177 1.404 3.356 -1.234 6.773
C6 0.118 -0.070 0.074 -8.631 9.609 9.808
C7 -1.070 0.668 -0.303 -1.472 0.990 -7.286
C8 -1.480 0.781 -1.735 -4.174 3.554 7.716
C9 -2.836 1.643 -1.802 5.420 -8.056 -15.241
C10 -3.105 2.144 -0.766 -0.623 4.636 11.165
F11 -3.945 3.091 -0.507 -1.709 1.118 0.593
S12 -1.993 1.773 0.570 -0.810 0.526 1.316
C13 0.762 -0.787 -0.611 11.079 -12.256 -12.418
C14 1.951 -1.666 -0.174 -6.604 6.955 3.742
H15 1.764 -0.532 3.066 1.910 0.493 7.921
H16 -0.189 0.841 2.117 0.439 -0.754 -1.530
H17 -1.151 0.183 -2.439 1.503 -2.660 -3.574
H18 -3.325 1.684 -2.913 0.994 0.308 3.234
H19 0.613 -0.897 -1.793 -0.139 0.339 2.728
H20 2.496 -2.091 -0.898 2.199 -1.958 -1.786

# C=C(C)COCP(C)C

Energy above the relaxed shape: 5.800 eV

atom x y z Fx Fy Fz
C1 2.424 -0.812 -1.978 11.687 3.306 -9.407
C2 1.544 -1.010 -1.220 -8.953 -6.574 12.960
C3 1.951 -1.670 0.251 -3.071 1.827 0.808
C4 0.008 -1.172 -1.367 6.591 14.920 -1.061
O5 -0.577 -0.315 -0.319 -1.121 -0.693 -0.685
C6 -0.291 1.130 -0.315 0.442 -2.423 1.027
P7 -1.197 2.062 0.998 3.401 -0.381 0.030
C8 -2.756 1.472 0.529 -3.104 -2.820 3.836
C9 -0.602 1.012 2.416 -13.402 -2.676 -4.054
H10 2.190 -0.341 -2.922 -0.010 -0.275 -0.669
H11 3.621 -0.928 -1.878 -3.074 0.287 0.406
H12 1.604 -1.085 1.241 0.653 -0.538 -2.495
H13 1.322 -2.567 0.388 0.671 -0.043 -0.335
H14 2.983 -1.835 0.386 1.136 -0.411 -0.237
H15 -0.040 -0.606 -2.414 -0.862 -0.838 1.585
H16 -0.423 -1.958 -1.513 -4.438 -9.243 -0.438
H17 -0.437 1.593 -1.224 -1.115 0.720 -2.439
H18 0.756 1.153 -0.249 1.725 0.582 0.813
H19 -3.024 1.970 -0.340 -0.784 0.567 -1.726
H20 -3.444 1.805 1.372 0.393 0.133 -1.107
H21 -2.990 0.340 0.582 0.911 1.670 -0.792
H22 0.274 0.921 2.561 11.496 -0.323 2.184
H23 -0.987 -0.122 2.200 1.036 2.312 -0.067
H24 -1.276 1.173 3.199 -0.210 0.919 1.864

# O=NCCO

Energy above the relaxed shape: 1.062 eV

atom x y z Fx Fy Fz
O1 0.983 1.436 -0.918 3.876 -2.376 -15.808
N2 0.707 1.548 0.105 -3.927 2.834 16.636
C3 -0.134 0.433 0.777 -0.044 -0.592 -0.631
C4 -0.506 -0.633 -0.227 -0.229 -0.121 0.320
O5 0.610 -1.394 -0.645 0.085 0.005 -0.020
H6 0.467 0.026 1.593 0.148 0.154 -0.156
H7 -1.011 0.904 1.227 0.132 0.218 -0.177
H8 -1.014 -0.178 -1.081 -0.002 0.001 -0.038
H9 -1.198 -1.328 0.242 -0.053 -0.064 -0.098
H10 1.135 -0.829 -1.214 0.014 -0.058 -0.029

# O=[N+]([O-])CC(O)(O)Cl

Energy above the relaxed shape: 4.231 eV

atom x y z Fx Fy Fz
O1 0.758 -0.288 1.890 -12.175 -9.270 18.270
N2 1.248 0.131 1.081 15.463 7.706 -16.345
O3 2.574 0.204 1.062 -2.844 0.543 -1.035
C4 0.566 0.648 -0.091 -1.889 0.572 -3.167
C5 -0.692 -0.237 -0.623 2.485 -0.231 6.148
O6 -1.564 -0.228 0.593 0.233 -0.537 -2.668
O7 -1.242 0.279 -1.672 15.388 8.269 1.121
Cl8 -0.062 -1.919 -1.022 -0.316 0.354 0.444
H9 0.115 1.623 0.234 0.619 -0.783 -0.664
H10 1.239 0.662 -0.958 0.132 0.604 0.768
H11 -1.009 -0.455 1.357 -0.149 -0.070 -0.449
H12 -1.951 -0.033 -1.752 -16.950 -7.157 -2.421

# C#C/C=C/C=C\N

Energy above the relaxed shape: 3.191 eV

atom x y z Fx Fy Fz
C1 2.347 2.313 -1.902 -1.380 -0.395 -0.045
C2 1.258 1.864 -1.583 0.033 -1.062 1.008
C3 0.026 1.246 -1.008 1.571 3.848 -2.448
C4 0.065 0.218 -0.192 -12.185 3.517 -0.953
C5 -1.105 -0.413 0.377 -6.654 4.104 -2.885
C6 -1.427 -1.467 1.106 8.646 2.430 -1.311
N7 -0.227 -2.070 1.467 -1.619 -5.985 4.567
H8 3.183 2.724 -2.393 0.399 0.172 -0.013
H9 -0.776 1.924 -1.333 -0.476 -1.145 0.654
H10 0.837 -0.160 -0.041 12.394 -5.812 2.377
H11 -2.162 0.090 0.025 2.717 -0.669 0.499
H12 -2.304 -1.827 1.343 -4.114 -1.771 1.201
H13 0.692 -1.685 1.538 -0.260 0.897 -0.196
H14 -0.389 -2.770 2.311 0.929 1.869 -2.453